# Reaction enthalpies from bond strengths (calculated, isolated molecules, 298.15 K, bond dissociation enthalpies in kJ/mol, ±2 kJ/mol)

C=CCNC=CBr + BrBr -> BrC=CBr + C=CCNBr; broken C-N in C=CCNC=CBr 423.0, Br-Br in BrBr 192.5; formed C-Br in BrC=CBr 325.7, N-Br in C=CCNBr 210.1; ΔH 615.5 - 535.8 = 79.7 kJ/mol

C=CCNC=CC(=C)C + Cl -> C=C(C)Cl + C=CCNC=C; broken C-C in C=CCNC=CC(=C)C 480.3, Cl-H in Cl 431.1; formed C-Cl in C=C(C)Cl 393.3, C-H in C=CCNC=C 471.4; ΔH 911.4 - 864.7 = 46.7 kJ/mol

C=CCNC=CC(=O)O + O -> OO + C=CCNC=CC=O; broken O-C in C=CCNC=CC(=O)O 463.6, O-H in O 496.4; formed O-O in OO 209.5, C-H in C=CCNC=CC=O 387.5; ΔH 960.0 - 597.0 = 363.0 kJ/mol